**Conformers, computed (gas phase, atoms numbered as in the SMILES, hydrogens last, ±0.4 kJ/mol)**

COC(=O)c1cc(/N=C\c2ccsn2)cc([Si](C)(C)CCCF)c1:

conformer: shape | energy above the lowest (kJ/mol)
1: C1-O2-C3-O4 0°; O2-C3-C5-C6 -180°; C6-C7-N8-C9 108°; N8-C9-C10-C11 -18°; C15-C16-Si17-C18 -66° | 0.00
2: C1-O2-C3-O4 0°; O2-C3-C5-C6 0°; C6-C7-N8-C9 -118°; N8-C9-C10-C11 23°; C15-C16-Si17-C18 177° | 5.24
3: C1-O2-C3-O4 -1°; O2-C3-C5-C6 1°; C6-C7-N8-C9 116°; N8-C9-C10-C11 -20°; C15-C16-Si17-C18 65° | 6.33
4: C1-O2-C3-O4 0°; O2-C3-C5-C6 2°; C6-C7-N8-C9 83°; N8-C9-C10-C11 9°; C15-C16-Si17-C18 112° | 6.82
5: C1-O2-C3-O4 -1°; O2-C3-C5-C6 -2°; C6-C7-N8-C9 76°; N8-C9-C10-C11 14°; C15-C16-Si17-C18 6° | 7.78

CC(C)[C@@H]1C[C@@H]1c1cccs1:

1: C1-C2-C4-C5 -79°; C5-C6-C7-C8 -165° | 0.00
2: C1-C2-C4-C5 18°; C5-C6-C7-C8 39° | 9.71
3: C1-C2-C4-C5 12°; C5-C6-C7-C8 -139° | 10.59
4: C1-C2-C4-C5 155°; C5-C6-C7-C8 -154° | 12.97

CC(C)[C@@H]1C[C@H]1c1cccs1:

1: C1-C2-C4-C5 -84°; C5-C6-C7-C8 -29° | 0.00
2: C1-C2-C4-C5 -83°; C5-C6-C7-C8 106° | 0.85
3: C1-C2-C4-C5 28°; C5-C6-C7-C8 -29° | 6.08
4: C1-C2-C4-C5 -89°; C5-C6-C7-C8 -31° | 7.36